## Conformers, calculated (isolated molecules, atoms numbered as in the SMILES, hydrogens last, ±0.1 kcal/mol)

### CC(C)(C)CC(=O)OCOC(F)(F)F

| conformer | shape | energy above the lowest (kcal/mol) |
| --- | --- | --- |
| 1 | C1-C2-C5-C6 173°; C2-C5-C6-O7 78°; C5-C6-O8-C9 174°; C6-O8-C9-O10 -83°; O8-C9-O10-C11 -87° | 0.00 |
| 2 | C1-C2-C5-C6 -66°; C2-C5-C6-O7 77°; C5-C6-O8-C9 180°; C6-O8-C9-O10 83°; O8-C9-O10-C11 87° | 0.69 |
| 3 | C1-C2-C5-C6 62°; C2-C5-C6-O7 -1°; C5-C6-O8-C9 -175°; C6-O8-C9-O10 81°; O8-C9-O10-C11 76° | 0.72 |
| 4 | C1-C2-C5-C6 -56°; C2-C5-C6-O7 -80°; C5-C6-O8-C9 -177°; C6-O8-C9-O10 177°; O8-C9-O10-C11 -92° | 1.45 |
| 5 | C1-C2-C5-C6 54°; C2-C5-C6-O7 77°; C5-C6-O8-C9 177°; C6-O8-C9-O10 176°; O8-C9-O10-C11 89° | 1.49 |

### CCc1ncccc1[N+](=O)[O-]

| conformer | shape | energy above the lowest (kcal/mol) |
| --- | --- | --- |
| 1 | C1-C2-C3-N4 -83°; C7-C8-N9-O10 146° | 0.00 |
| 2 | C1-C2-C3-N4 108°; C7-C8-N9-O10 146° | 0.63 |

### C(=C/N1C[C@@]23CC[C@@H]2C[C@@H]13)/c1cnno1

| conformer | shape | energy above the lowest (kcal/mol) |
| --- | --- | --- |
| 1 | C1-C2-N3-C4 -163°; C2-C1-C11-C12 171° | 0.00 |
| 2 | C1-C2-N3-C4 -162°; C2-C1-C11-C12 -32° | 0.76 |
| 3 | C1-C2-N3-C4 31°; C2-C1-C11-C12 -169° | 0.93 |
| 4 | C1-C2-N3-C4 38°; C2-C1-C11-C12 29° | 1.55 |
| 5 | C1-C2-N3-C4 156°; C2-C1-C11-C12 28° | 1.97 |

### C(=C/N1C[C@@]23CC[C@H]2C[C@@H]13)/c1cnno1

| conformer | shape | energy above the lowest (kcal/mol) |
| --- | --- | --- |
| 1 | C1-C2-N3-C4 35°; C2-C1-C11-C12 -169° | 0.00 |
| 2 | C1-C2-N3-C4 -154°; C2-C1-C11-C12 168° | 0.42 |
| 3 | C1-C2-N3-C4 -159°; C2-C1-C11-C12 -31° | 0.85 |

### C(=C\N1C[C@@]23CC[C@@H]2C[C@@H]13)/c1cnno1

| conformer | shape | energy above the lowest (kcal/mol) |
| --- | --- | --- |
| 1 | C1-C2-N3-C4 -159°; C2-C1-C11-C12 178° | 0.00 |
| 2 | C1-C2-N3-C4 -22°; C2-C1-C11-C12 -179° | 0.15 |
| 3 | C1-C2-N3-C4 -159°; C2-C1-C11-C12 0° | 1.45 |
| 4 | C1-C2-N3-C4 -20°; C2-C1-C11-C12 12° | 1.51 |
| 5 | C1-C2-N3-C4 152°; C2-C1-C11-C12 -6° | 1.84 |

### N[C@@H]1C[C@@H](NO)CO1

| conformer | shape | energy above the lowest (kcal/mol) |
| --- | --- | --- |
| 1 | H9-N1-C2-C3 55°; C3-C4-N5-O6 172°; C4-N5-O6-H16 126° | 0.00 |
| 2 | H9-N1-C2-C3 -179°; C3-C4-N5-O6 -175°; C4-N5-O6-H16 -129° | 0.28 |
| 3 | H9-N1-C2-C3 62°; C3-C4-N5-O6 -78°; C4-N5-O6-H16 126° | 0.34 |
| 4 | H9-N1-C2-C3 -180°; C3-C4-N5-O6 44°; C4-N5-O6-H16 126° | 0.52 |
| 5 | H9-N1-C2-C3 175°; C3-C4-N5-O6 -76°; C4-N5-O6-H16 124° | 2.31 |